Enthalpies of homolysis (calculated, gas phase, 298.15 K, some bonds left out, ±0.5 kcal/mol)

COC(O)(CCC(C)=O)P(C)C

bond: radicals formed; enthalpy of homolysis (kcal/mol)
C-P: CO[C](O)CCC(C)=O + C[P]C; 64.6
C-P: COC(O)(CCC(C)=O)[P]C + [CH3] (methyl radical); 73.9
C-O: C[O] (methoxy radical) + CC(=O)CC[C](O)P(C)C; 81.3
C-C: [CH2]C(O)(OC)P(C)C + [CH2]C(C)=O; 84.4
C-C: CO[C](O)P(C)C + [CH2]CC(C)=O; 84.9
C-C: [CH2]CC(O)(OC)P(C)C + C[C]=O (acetyl radical); 85.7
C-C: COC(O)(CC[C]=O)P(C)C + [CH3] (methyl radical); 86.7
C-H: COC(O)(C[CH]C(C)=O)P(C)C + [H] (hydrogen atom); 91.4
C-H: [CH2]OC(O)(CCC(C)=O)P(C)C + [H] (hydrogen atom); 95.8
C-O: CO[C](CCC(C)=O)P(C)C + [OH] (hydroxyl radical); 95.9
C-H: [CH2]C(=O)CCC(O)(OC)P(C)C + [H] (hydrogen atom); 96.5
C-H: COC(O)([CH]CC(C)=O)P(C)C + [H] (hydrogen atom); 97.8
C-H: [CH2]P(C)C(O)(CCC(C)=O)OC + [H] (hydrogen atom); 98.9

COC(O)(CCC(C)=O)c1ccncc1

C-O: C[O] (methoxy radical) + CC(=O)CC[C](O)c1ccncc1; 76.9
C-C: CO[C](O)c1ccncc1 + [CH2]CC(C)=O; 82.5
C-C: [CH2]CC(O)(OC)c1ccncc1 + C[C]=O (acetyl radical); 86.1
C-O: [CH3] (methyl radical) + CC(=O)CCC([O])(O)c1ccncc1; 86.3
C-C: COC(O)(CC[C]=O)c1ccncc1 + [CH3] (methyl radical); 86.9
C-C: [CH2]C(O)(OC)c1ccncc1 + [CH2]C(C)=O; 88.9
C-H: COC(O)(C[CH]C(C)=O)c1ccncc1 + [H] (hydrogen atom); 91.9
C-O: CO[C](CCC(C)=O)c1ccncc1 + [OH] (hydroxyl radical); 92.2
C-H: [CH2]C(=O)CCC(O)(OC)c1ccncc1 + [H] (hydrogen atom); 96.7
C-H: [CH2]OC(O)(CCC(C)=O)c1ccncc1 + [H] (hydrogen atom); 97.4
C-H: COC(O)([CH]CC(C)=O)c1ccncc1 + [H] (hydrogen atom); 99.4
C-C: CO[C](O)CCC(C)=O + [c]1ccncc1; 100.1
C-H: COC(O)(CCC(C)=O)c1c[c]ncc1 + [H] (hydrogen atom); 107.2
O-H: COC([O])(CCC(C)=O)c1ccncc1 + [H] (hydrogen atom); 110.5
C-H: COC(O)(CCC(C)=O)c1[c]cncc1 + [H] (hydrogen atom); 114.4

COC(O)(CCCO)N(C)C

C-N: C[N]C(O)(CCCO)OC + [CH3] (methyl radical); 78.3
C-O: [CH3] (methyl radical) + CN(C)C([O])(O)CCCO; 80.2
C-N: CO[C](O)CCCO + C[N]C; 81.8
C-C: [CH2]CC(O)(OC)N(C)C + [CH2]O; 87.6
C-C: CO[C](O)N(C)C + [CH2]CCO; 88.0
C-O: C[O] (methoxy radical) + CN(C)[C](O)CCCO; 89.2
C-H: [CH2]N(C)C(O)(CCCO)OC + [H] (hydrogen atom); 92.1
C-C: [CH2]C(O)(OC)N(C)C + [CH2]CO; 92.2
C-O: [CH2]CCC(O)(OC)N(C)C + [OH] (hydroxyl radical); 96.3
C-H: COC(O)(CC[CH]O)N(C)C + [H] (hydrogen atom); 96.7
C-H: [CH2]OC(O)(CCCO)N(C)C + [H] (hydrogen atom); 97.5
C-H: COC(O)(C[CH]CO)N(C)C + [H] (hydrogen atom); 98.9
C-H: COC(O)([CH]CCO)N(C)C + [H] (hydrogen atom); 99.5
C-O: CO[C](CCCO)N(C)C + [OH] (hydroxyl radical); 100.2
O-H: COC([O])(CCCO)N(C)C + [H] (hydrogen atom); 104.3
O-H: COC(O)(CCC[O])N(C)C + [H] (hydrogen atom); 105.7

COC(O)(CCF)SC

C-S: CO[C](O)CCF + C[S]; 71.2
C-S: COC(O)([S])CCF + [CH3] (methyl radical); 75.7
C-O: C[O] (methoxy radical) + CS[C](O)CCF; 87.1
C-C: CO[C](O)SC + [CH2]CF; 89.3
C-C: [CH2]C(O)(OC)SC + [CH2]F; 93.2
C-H: [CH2]SC(O)(CCF)OC + [H] (hydrogen atom); 93.4
C-O: CO[C](CCF)SC + [OH] (hydroxyl radical); 97.2
C-H: [CH2]OC(O)(CCF)SC + [H] (hydrogen atom); 99.0
C-H: COC(O)([CH]CF)SC + [H] (hydrogen atom); 100.2
C-H: COC(O)(C[CH]F)SC + [H] (hydrogen atom); 100.9
C-F: [CH2]CC(O)(OC)SC + [F] (fluorine atom); 113.8

COC(O)(CCF)c1ccc(C(F)(F)F)cc1

C-O: C[O] (methoxy radical) + O[C](CCF)c1ccc(C(F)(F)F)cc1; 78.7
C-C: CO[C](O)c1ccc(C(F)(F)F)cc1 + [CH2]CF; 81.2
C-O: [CH3] (methyl radical) + [O]C(O)(CCF)c1ccc(C(F)(F)F)cc1; 87.1
C-O: CO[C](CCF)c1ccc(C(F)(F)F)cc1 + [OH] (hydroxyl radical); 91.5
C-C: [CH2]C(O)(OC)c1ccc(C(F)(F)F)cc1 + [CH2]F; 94.8
C-H: [CH2]OC(O)(CCF)c1ccc(C(F)(F)F)cc1 + [H] (hydrogen atom); 97.7
C-H: COC(O)(C[CH]F)c1ccc(C(F)(F)F)cc1 + [H] (hydrogen atom); 101.3
C-H: COC(O)([CH]CF)c1ccc(C(F)(F)F)cc1 + [H] (hydrogen atom); 102.3
C-C: CO[C](O)CCF + FC(F)(F)c1cc[c]cc1; 102.5
O-H: COC([O])(CCF)c1ccc(C(F)(F)F)cc1 + [H] (hydrogen atom); 109.8
C-C: COC(O)(CCF)c1cc[c]cc1 + F[C](F)F; 110.8
C-F: [CH2]CC(O)(OC)c1ccc(C(F)(F)F)cc1 + [F] (fluorine atom); 113.5
C-H: COC(O)(CCF)c1[c]cc(C(F)(F)F)cc1 + [H] (hydrogen atom); 113.5
C-H: COC(O)(CCF)c1c[c]c(C(F)(F)F)cc1 + [H] (hydrogen atom); 114.2
C-F: COC(O)(CCF)c1ccc([C](F)F)cc1 + [F] (fluorine atom); 119.2

COC(O)(CCO)CCC(C)=O

C-C: [CH2]CC(O)(CCO)OC + C[C]=O (acetyl radical); 83.0
C-O: [CH3] (methyl radical) + CC(=O)CCC([O])(O)CCO; 83.5
C-C: COC(O)(CCO)CC[C]=O + [CH3] (methyl radical); 84.5
C-C: [CH2]C(O)(CCO)OC + [CH2]C(C)=O; 84.9
C-O: C[O] (methoxy radical) + CC(=O)CC[C](O)CCO; 86.0
C-C: CO[C](O)CCO + [CH2]CC(C)=O; 86.1
C-C: CO[C](O)CCC(C)=O + [CH2]CO; 86.4
C-C: [CH2]C(O)(CCC(C)=O)OC + [CH2]O; 86.8
C-H: COC(O)(C[CH]C(C)=O)CCO + [H] (hydrogen atom); 90.8
C-O: [CH2]CC(O)(CCC(C)=O)OC + [OH] (hydroxyl radical); 93.1
C-H: COC(O)(C[CH]O)CCC(C)=O + [H] (hydrogen atom); 94.0
C-H: [CH2]OC(O)(CCO)CCC(C)=O + [H] (hydrogen atom); 95.5
C-H: [CH2]C(=O)CCC(O)(CCO)OC + [H] (hydrogen atom); 96.2
C-O: CO[C](CCO)CCC(C)=O + [OH] (hydroxyl radical); 98.2
C-H: COC(O)([CH]CC(C)=O)CCO + [H] (hydrogen atom); 99.8
C-H: COC(O)([CH]CO)CCC(C)=O + [H] (hydrogen atom); 99.9
O-H: COC(O)(CC[O])CCC(C)=O + [H] (hydrogen atom); 103.7
O-H: COC([O])(CCO)CCC(C)=O + [H] (hydrogen atom); 107.0

COC(O)(CCO)C[Si](C)(C)C

C-O: [CH3] (methyl radical) + C[Si](C)(C)CC([O])(O)CCO; 82.6
C-C: CO[C](O)CCO + [CH2][Si](C)(C)C; 83.1
C-O: C[O] (methoxy radical) + C[Si](C)(C)C[C](O)CCO; 86.4
C-C: CO[C](O)C[Si](C)(C)C + [CH2]CO; 87.3
C-C: [CH2]C(O)(C[Si](C)(C)C)OC + [CH2]O; 88.8
C-Si: [CH2]C(O)(CCO)OC + C[Si](C)C; 90.5
C-Si: COC(O)(CCO)C[Si](C)C + [CH3] (methyl radical); 91.6
C-H: COC(O)(C[CH]O)C[Si](C)(C)C + [H] (hydrogen atom); 92.2
C-O: [CH2]CC(O)(C[Si](C)(C)C)OC + [OH] (hydroxyl radical); 95.2
C-H: [CH2]OC(O)(CCO)C[Si](C)(C)C + [H] (hydrogen atom); 95.7
C-O: CO[C](CCO)C[Si](C)(C)C + [OH] (hydroxyl radical); 98.2
C-H: COC(O)([CH][Si](C)(C)C)CCO + [H] (hydrogen atom); 98.4
C-H: [CH2][Si](C)(C)CC(O)(CCO)OC + [H] (hydrogen atom); 100.2
C-H: COC(O)([CH]CO)C[Si](C)(C)C + [H] (hydrogen atom); 100.3
O-H: COC(O)(CC[O])C[Si](C)(C)C + [H] (hydrogen atom); 104.3
O-H: COC([O])(CCO)C[Si](C)(C)C + [H] (hydrogen atom); 104.7

COC(O)(CCO)c1ccc(C(F)(F)F)cc1

C-O: C[O] (methoxy radical) + OCC[C](O)c1ccc(C(F)(F)F)cc1; 78.0
C-C: CO[C](O)c1ccc(C(F)(F)F)cc1 + [CH2]CO; 82.3
C-O: [CH3] (methyl radical) + [O]C(O)(CCO)c1ccc(C(F)(F)F)cc1; 86.6
C-C: [CH2]C(O)(OC)c1ccc(C(F)(F)F)cc1 + [CH2]O; 91.1
C-O: CO[C](CCO)c1ccc(C(F)(F)F)cc1 + [OH] (hydroxyl radical); 92.9
C-H: COC(O)(C[CH]O)c1ccc(C(F)(F)F)cc1 + [H] (hydrogen atom); 92.9
C-O: [CH2]CC(O)(OC)c1ccc(C(F)(F)F)cc1 + [OH] (hydroxyl radical); 96.4
C-H: [CH2]OC(O)(CCO)c1ccc(C(F)(F)F)cc1 + [H] (hydrogen atom); 97.4
C-C: CO[C](O)CCO + FC(F)(F)c1cc[c]cc1; 101.0
C-H: COC(O)([CH]CO)c1ccc(C(F)(F)F)cc1 + [H] (hydrogen atom); 102.6
O-H: COC(O)(CC[O])c1ccc(C(F)(F)F)cc1 + [H] (hydrogen atom); 105.7
O-H: COC([O])(CCO)c1ccc(C(F)(F)F)cc1 + [H] (hydrogen atom); 108.9
C-C: COC(O)(CCO)c1cc[c]cc1 + F[C](F)F; 111.0
C-H: COC(O)(CCO)c1[c]cc(C(F)(F)F)cc1 + [H] (hydrogen atom); 113.5
C-H: COC(O)(CCO)c1c[c]c(C(F)(F)F)cc1 + [H] (hydrogen atom); 114.0
C-F: COC(O)(CCO)c1ccc([C](F)F)cc1 + [F] (fluorine atom); 121.3